**Calculated conformers (isolated molecules, atoms numbered as in the SMILES, hydrogens last, ±0.1 kcal/mol)**

N#CC[N@@]1C[C@H]1[SiH3]:

conformer  shape              energy above the lowest (kcal/mol)
1          C2-C3-N4-C5 -147°  0.00
2          C2-C3-N4-C5 86°    0.16

N#CC[N@@]1C[C@@H]1c1ccccc1:

conformer  shape                                energy above the lowest (kcal/mol)
1          C2-C3-N4-C5 -34°; C5-C6-C7-C8 128°   0.00
2          C2-C3-N4-C5 86°; C5-C6-C7-C8 129°    1.15
3          C2-C3-N4-C5 -152°; C5-C6-C7-C8 127°  1.39

N#CC[N@@]1C[C@H]1c1ccccc1:

conformer  shape                                energy above the lowest (kcal/mol)
1          C2-C3-N4-C5 -158°; C5-C6-C7-C8 -31°  0.00
2          C2-C3-N4-C5 84°; C5-C6-C7-C8 -27°    0.45
3          C2-C3-N4-C5 -8°; C5-C6-C7-C8 -28°    1.01

N#CC[N@@]1C[C@@H]1c1ccco1:

conformer  shape                                energy above the lowest (kcal/mol)
1          C2-C3-N4-C5 -34°; C5-C6-C7-C8 -67°   0.00
2          C2-C3-N4-C5 86°; C5-C6-C7-C8 -67°    1.10
3          C2-C3-N4-C5 -152°; C5-C6-C7-C8 -73°  1.25

N#CC[N@@]1C[C@H]1c1ccco1:

conformer  shape                                energy above the lowest (kcal/mol)
1          C2-C3-N4-C5 -153°; C5-C6-C7-C8 176°  0.00
2          C2-C3-N4-C5 84°; C5-C6-C7-C8 -22°    0.22
3          C2-C3-N4-C5 87°; C5-C6-C7-C8 180°    0.24
4          C2-C3-N4-C5 -154°; C5-C6-C7-C8 -16°  0.55
5          C2-C3-N4-C5 -2°; C5-C6-C7-C8 -16°    0.92

N#CN1C[C@@H]1C=O:

conformer  shape             energy above the lowest (kcal/mol)
1          C4-C5-C6-O7 137°  0.00
2          C4-C5-C6-O7 141°  0.78
3          C4-C5-C6-O7 -23°  2.32